Distorted molecules: calculated positions (Å) and forces (kcal/mol/Å, ±0.2); atoms in the order of the SMILES, hydrogens last

**CP(C)[C@H](O)[C@@H](O)C[Si](C)(C)C**

Energy above the relaxed shape: 6.9 kcal/mol

atom x y z Fx Fy Fz
C1 3.069 -0.541 -0.883 0.7 -1.1 0.3
P2 1.680 -1.551 -1.533 -0.5 1.2 2.4
C3 2.279 -1.789 -3.254 -0.3 0.3 -0.6
C4 0.436 -0.202 -1.860 -11.0 -11.6 -17.6
O5 0.927 0.873 -2.674 -1.6 0.8 4.3
C6 -0.153 0.417 -0.635 93.0 54.8 48.9
O7 -1.030 1.455 -0.934 -24.1 3.3 -9.3
C8 -0.720 -0.494 0.388 -19.0 -14.4 -1.4
Si9 -1.517 0.342 1.880 0.1 1.8 -0.3
C10 -1.690 -0.956 3.217 0.0 -0.6 -0.1
C11 -3.202 1.019 1.458 0.1 -0.9 -0.2
C12 -0.398 1.713 2.481 0.3 -0.4 0.0
H13 3.217 0.363 -1.472 -0.1 0.4 -0.1
H14 2.885 -0.271 0.155 -0.3 0.3 0.0
H15 3.977 -1.144 -0.913 -0.5 0.1 -0.2
H16 3.073 -2.534 -3.249 -0.5 0.4 0.4
H17 1.471 -2.172 -3.879 0.0 -0.1 0.0
H18 2.676 -0.871 -3.690 0.1 -0.1 0.0
H19 -0.425 -0.671 -2.350 1.9 -4.7 -8.8
H20 0.999 0.563 -3.578 -0.4 -0.4 0.7
H21 0.789 0.957 -0.107 -35.1 -24.0 -20.7
H22 -0.648 1.956 -1.661 1.6 -1.6 0.0
H23 0.031 -1.201 0.753 1.2 2.3 -2.9
H24 -1.472 -1.090 -0.138 -5.3 -6.7 5.6
H25 -2.151 -0.536 4.113 0.2 0.1 -0.5
H26 -2.316 -1.784 2.882 0.1 0.0 0.0
H27 -0.720 -1.366 3.502 -0.2 0.1 0.0
H28 -3.858 0.227 1.090 0.1 0.3 0.1
H29 -3.677 1.462 2.334 -0.1 0.2 0.4
H30 -3.122 1.777 0.681 -0.1 0.2 -0.2
H31 -0.797 2.171 3.387 -0.3 0.1 0.3
H32 0.602 1.340 2.715 -0.1 0.0 -0.2
H33 -0.301 2.491 1.724 0.1 0.0 -0.2

Bond to hydrogen, length, relaxed length, force on H away from its neighbour:
C1–H13 1.089 1.089 0.4
C1–H14 1.088 1.088 0.1
C1–H15 1.090 1.090 -0.5
C3–H16 1.089 1.089 -0.6
C3–H17 1.091 1.091 0.0
C3–H18 1.091 1.091 0.0
C4–H19 1.096 1.096 4.5
O5–H20 0.958 0.958 -0.6
C6–H21 1.207 1.098 -47.2
O7–H22 0.962 0.962 -0.2
C8–H23 1.094 1.094 -1.6
C8–H24 1.094 1.094 4.6
C10–H25 1.092 1.092 -0.5
C10–H26 1.091 1.091 -0.1
C10–H27 1.091 1.091 -0.2
C11–H28 1.092 1.092 -0.3
C11–H29 1.091 1.091 0.4
C11–H30 1.088 1.088 0.3
C12–H31 1.091 1.091 0.4
C12–H32 1.093 1.093 -0.1
C12–H33 1.090 1.090 0.1

**C=C[C@H]1C[C@H]1/C=C\Cl**

Energy above the relaxed shape: 182.6 kcal/mol

atom x y z Fx Fy Fz
C1 2.877 0.047 -0.397 -92.7 -106.8 -74.9
C2 1.594 0.052 0.168 118.4 -200.2 -310.4
C3 0.541 -0.800 -0.313 -16.2 -96.3 8.3
C4 -0.708 -1.419 0.875 167.7 315.4 49.7
C5 -0.922 -0.307 -0.118 60.0 -390.7 -133.7
C6 -1.235 0.862 0.114 69.9 225.5 201.8
C7 -2.064 1.645 -0.359 -124.2 114.9 -102.4
Cl8 -3.145 1.214 -1.833 26.2 3.4 34.8
H9 3.260 -0.649 -1.399 -37.8 45.3 71.0
H10 3.483 0.801 -0.223 71.8 73.6 31.7
H11 1.496 0.486 0.906 -45.8 190.9 289.4
H12 0.946 -1.834 -0.992 -42.5 84.6 35.2
H13 -0.954 -2.281 0.971 -76.0 -238.6 -2.8
H14 -0.233 -1.018 1.951 -35.4 -20.1 -63.9
H15 -1.438 -0.834 -0.998 2.6 27.8 24.2
H16 -0.555 1.290 1.153 -48.5 -13.2 -68.1
H17 -2.220 2.715 -0.215 2.5 -15.4 10.0

Bond to hydrogen, length, relaxed length, force on H away from its neighbour:
C1–H9 1.279 1.082 -91.6
C1–H10 0.983 1.079 106.3
C2–H11 0.862 1.085 349.2
C3–H12 1.302 1.082 -98.8
C4–H13 0.902 1.079 248.6
C4–H14 1.243 1.080 -75.3
C5–H15 1.148 1.080 -32.5
C6–H16 1.313 1.083 -83.3
C7–H17 1.091 1.077 -14.1

**COc1ccc(/C=C/C=C/C=C\B(O)O)cc1**

Energy above the relaxed shape: 17.3 kcal/mol

atom x y z Fx Fy Fz
C1 2.411 0.322 -6.266 -10.3 25.1 10.2
O2 1.267 0.791 -5.471 44.1 -17.3 -27.0
C3 1.294 0.406 -4.168 -11.3 13.5 -45.2
C4 2.239 -0.391 -3.595 15.1 -17.0 18.1
C5 2.068 -0.733 -2.246 31.4 -17.4 -8.2
C6 1.009 -0.304 -1.484 -15.0 16.3 -7.8
C7 0.908 -0.686 -0.081 4.6 2.8 -23.6
C8 -0.040 -0.332 0.774 -29.6 13.1 39.0
C9 -0.003 -0.768 2.184 -85.4 67.0 -21.7
C10 -0.978 -0.322 3.083 58.1 -44.6 -22.3
C11 -0.903 -0.797 4.440 -71.6 48.3 23.7
C12 -1.821 -0.415 5.439 72.9 -48.4 -12.3
B13 -3.041 0.482 5.350 13.8 10.2 -27.9
O14 -3.663 0.682 6.523 -52.2 28.4 12.2
O15 -3.379 1.095 4.146 17.1 -22.4 16.2
C16 0.071 0.533 -2.143 19.3 -9.6 -22.6
C17 0.194 0.875 -3.502 -0.4 -20.9 83.0
H18 2.233 0.776 -7.250 4.6 -8.4 7.1
H19 3.374 0.706 -5.844 -18.7 -5.8 -6.5
H20 2.449 -0.770 -6.316 -3.6 4.6 -0.8
H21 3.091 -0.796 -4.141 -8.2 5.9 4.2
H22 2.838 -1.380 -1.809 -8.8 5.6 -0.3
H23 1.687 -1.314 0.291 11.9 -9.2 2.6
H24 -0.883 0.347 0.494 18.6 -15.9 4.4
H25 0.755 -1.400 2.461 39.5 -33.0 19.2
H26 -1.777 0.296 2.751 -8.3 9.3 -1.8
H27 -0.106 -1.443 4.678 19.8 -15.0 7.4
H28 -1.521 -0.854 6.424 -16.1 11.9 -16.9
H29 -4.467 1.259 6.453 28.8 -20.2 5.8
H30 -4.166 1.595 4.236 -24.0 18.1 -2.4
H31 -0.755 0.881 -1.596 -22.3 10.5 12.0
H32 -0.546 1.477 -3.939 -13.7 14.5 -17.9

Bond to hydrogen, length, relaxed length, force on H away from its neighbour:
C1–H18 1.098 1.084 -10.6
C1–H19 1.119 1.091 -20.5
C1–H20 1.094 1.091 -4.7
C4–H21 1.090 1.079 -10.7
C5–H22 1.097 1.083 -9.6
C7–H23 1.068 1.085 15.0
C8–H24 1.118 1.085 -24.8
C9–H25 1.025 1.086 54.7
C10–H26 1.063 1.082 12.2
C11–H27 1.053 1.088 25.9
C12–H28 1.119 1.085 -23.9
O14–H29 0.992 0.957 -35.5
O15–H30 0.937 0.957 29.6
C16–H31 1.050 1.080 27.3
C17–H32 1.049 1.080 25.4

**NC[C@H]1[C@H]2[C@H](Cc3ccccc3)[C@@H]12**

Energy above the relaxed shape: 13.5 kcal/mol

atom x y z Fx Fy Fz
N1 -4.255 -0.392 1.440 -11.1 -30.7 -41.1
C2 -2.967 -0.215 2.083 -9.2 27.7 -47.6
C3 -2.025 0.545 1.185 58.5 28.0 -11.2
C4 -0.452 0.348 1.295 -58.2 -21.7 -19.5
C5 -0.382 -1.088 0.772 2.1 55.4 -12.8
C6 0.918 -1.550 0.118 0.3 -2.8 5.3
C7 1.682 -0.516 -0.719 -52.4 -39.8 17.8
C8 1.350 -0.332 -2.065 24.7 10.4 20.3
C9 2.025 0.634 -2.773 -2.6 7.5 -24.6
C10 2.994 1.437 -2.169 -1.2 -12.5 25.9
C11 3.287 1.263 -0.809 -17.0 -12.4 -0.2
C12 2.575 0.260 -0.070 57.6 50.6 4.9
C13 -1.269 -0.086 0.029 9.4 -6.9 43.3
H14 -4.107 -0.888 0.505 -6.2 21.6 40.1
H15 -4.687 0.494 1.200 4.3 -0.7 2.5
H16 -3.119 0.329 2.973 -1.5 12.8 27.2
H17 -2.567 -1.156 2.299 11.9 -31.7 11.3
H18 -2.287 1.641 0.991 3.6 -36.2 7.7
H19 0.283 1.122 1.273 6.8 3.3 -2.5
H20 -0.880 -1.815 1.376 -2.0 -13.1 3.6
H21 0.653 -2.396 -0.509 4.1 -5.8 -1.6
H22 1.555 -1.911 0.949 -2.7 1.6 -12.8
H23 0.625 -0.953 -2.515 -15.1 -12.0 -10.4
H24 1.782 0.762 -3.832 4.6 1.6 8.9
H25 3.527 2.169 -2.730 4.8 9.0 -7.9
H26 4.026 1.906 -0.332 -4.4 -6.0 -1.0
H27 2.815 0.128 1.003 -7.3 -0.7 -18.5
H28 -1.064 0.318 -0.937 -1.6 3.4 -6.9

Bond to hydrogen, length, relaxed length, force on H away from its neighbour:
N1–H14 1.069 1.013 -46.0
N1–H15 1.015 1.012 -3.0
C2–H16 1.054 1.090 29.8
C2–H17 1.045 1.089 35.4
C3–H18 1.143 1.089 -36.8
C4–H19 1.068 1.075 7.1
C5–H20 1.068 1.086 11.9
C6–H21 1.086 1.091 4.4
C6–H22 1.108 1.091 -11.7
C8–H23 1.055 1.082 21.9
C9–H24 1.094 1.081 -9.4
C10–H25 1.065 1.080 12.7
C11–H26 1.090 1.081 -7.0
C12–H27 1.107 1.083 -19.4
C13–H28 1.067 1.076 7.2

**C[Si](C)(C)/C=C/C[SiH3]**

Energy above the relaxed shape: 28.3 kcal/mol

atom x y z Fx Fy Fz
C1 2.127 -0.461 0.878 10.6 6.8 -0.9
Si2 1.256 0.318 -0.562 39.7 -38.6 -34.1
C3 1.583 2.096 -0.635 -51.9 -5.9 107.1
C4 2.061 -0.398 -2.216 -11.8 -40.8 49.4
C5 -0.508 -0.111 -0.513 33.6 62.3 -97.1
C6 -1.144 -0.827 0.311 27.8 -64.4 119.0
C7 -2.540 -1.088 0.413 -55.5 -57.4 18.0
Si8 -3.349 -0.044 1.776 -30.5 -18.4 -26.8
H9 1.780 -0.027 1.820 -1.5 -9.1 1.0
H10 3.191 -0.222 0.808 0.7 2.5 -0.6
H11 2.084 -1.548 0.850 -7.0 -0.5 6.6
H12 1.072 2.528 -1.375 -38.5 38.0 -77.0
H13 2.554 2.404 -0.601 61.9 14.5 -2.1
H14 1.057 2.585 0.277 21.5 -17.6 -23.7
H15 1.609 -0.039 -3.089 -23.4 13.4 -28.7
H16 1.958 -1.541 -2.234 6.8 35.6 0.6
H17 3.099 -0.123 -2.317 11.4 -1.4 6.8
H18 -1.087 0.193 -1.384 -3.0 10.0 -2.7
H19 -0.509 -1.240 1.176 -24.5 10.8 -21.6
H20 -2.720 -2.206 0.660 5.0 37.9 -3.7
H21 -3.062 -0.944 -0.519 -5.4 7.6 -10.2
H22 -3.291 1.336 1.392 4.3 19.1 -3.7
H23 -4.830 -0.366 1.909 16.8 -0.4 -0.3
H24 -2.682 -0.262 3.006 12.9 -3.9 24.7

Bond to hydrogen, length, relaxed length, force on H away from its neighbour:
C1–H9 1.094 1.091 -2.3
C1–H10 1.093 1.091 1.3
C1–H11 1.088 1.091 0.6
C3–H12 0.998 1.090 93.3
C3–H13 1.019 1.092 63.3
C3–H14 1.161 1.091 -35.8
C4–H15 1.047 1.091 38.6
C4–H16 1.148 1.091 -36.1
C4–H17 1.079 1.091 10.0
C5–H18 1.089 1.090 6.5
C6–H19 1.150 1.088 -33.7
C7–H20 1.159 1.092 -38.1
C7–H21 1.078 1.091 12.4
Si8–H22 1.434 1.476 19.6
Si8–H23 1.521 1.479 -16.3
Si8–H24 1.416 1.477 28.1

**C=C[C@H](N/C=C\Cl)C(=C)C**

Energy above the relaxed shape: 31.1 kcal/mol

atom x y z Fx Fy Fz
C1 1.987 -1.670 1.404 -76.1 23.3 -190.8
C2 0.819 -1.092 1.565 -56.8 6.9 16.6
C3 -0.236 -0.752 0.489 89.6 96.4 35.8
N4 0.370 -0.812 -0.802 -113.0 -53.5 -14.3
C5 -0.521 -0.635 -1.876 52.2 22.3 -16.0
C6 -0.098 -0.100 -3.053 -63.5 -23.5 21.5
Cl7 1.412 0.500 -3.365 41.8 11.3 -2.3
C8 -0.767 0.735 0.812 -10.6 -58.7 -9.8
C9 -2.039 0.866 1.169 -4.8 59.5 7.1
C10 0.144 1.839 0.569 13.3 20.0 -5.4
H11 2.281 -1.911 0.299 -3.9 6.8 54.5
H12 2.541 -1.857 2.144 103.4 -37.2 125.3
H13 0.420 -0.906 2.582 10.9 0.3 -12.8
H14 -1.023 -1.371 0.592 -61.0 -51.5 1.3
H15 1.204 -0.392 -0.899 76.3 41.4 -8.3
H16 -1.560 -0.875 -1.753 -1.4 -6.3 3.6
H17 -0.801 0.000 -3.857 -2.4 0.3 -4.7
H18 -2.693 0.070 1.334 -16.8 -31.1 1.9
H19 -2.515 1.873 1.353 17.9 -24.6 -4.9
H20 -0.280 2.800 0.789 -10.9 8.7 5.2
H21 0.464 1.900 -0.456 1.8 -4.4 -15.5
H22 1.049 1.777 1.137 13.8 -6.3 11.8

Bond to hydrogen, length, relaxed length, force on H away from its neighbour:
C1–H11 1.169 1.080 -53.9
C1–H12 0.943 1.079 166.4
C2–H13 1.108 1.084 -15.6
C3–H14 1.007 1.094 79.5
N4–H15 0.939 1.010 87.2
C5–H16 1.073 1.082 3.2
C6–H17 1.073 1.074 5.1
C9–H18 1.043 1.081 34.6
C9–H19 1.129 1.081 -30.3
C10–H20 1.073 1.088 13.2
C10–H21 1.076 1.092 15.1
C10–H22 1.070 1.092 18.3

**CS[C@](N)(C#N)CS**

Energy above the relaxed shape: 33.1 kcal/mol

atom x y z Fx Fy Fz
C1 0.440 0.784 -2.416 1.9 -80.9 71.8
S2 -0.685 1.153 -1.076 -18.3 2.3 1.7
C3 -0.084 0.012 0.167 54.0 12.1 35.3
N4 1.311 0.465 0.587 6.1 -178.2 -10.2
C5 -0.060 -1.374 -0.288 14.8 217.9 63.1
N6 -0.089 -2.398 -0.650 -6.3 -220.4 -75.1
C7 -0.959 0.044 1.390 -101.4 40.6 -9.5
S8 -0.555 -0.872 2.853 11.4 4.7 2.7
H9 0.283 -0.220 -2.805 0.6 -4.2 6.4
H10 0.221 1.389 -3.154 -20.6 79.0 -82.0
H11 1.413 0.891 -2.028 28.0 4.0 1.4
H12 1.284 1.341 0.871 -10.4 117.0 37.8
H13 1.607 -0.168 1.442 -17.2 39.5 -50.9
H14 -2.055 -0.208 1.107 39.2 -3.6 4.5
H15 -1.171 1.106 1.661 19.4 -12.3 2.5
H16 -0.844 -2.014 2.267 -1.2 -17.3 0.5

Bond to hydrogen, length, relaxed length, force on H away from its neighbour:
C1–H9 1.088 1.087 1.5
C1–H10 0.979 1.087 115.2
C1–H11 1.053 1.085 26.8
N4–H12 0.921 1.013 123.2
N4–H13 1.104 1.015 -66.7
C7–H14 1.160 1.087 -37.4
C7–H15 1.116 1.090 -14.8
S8–H16 1.316 1.339 15.1